Calculated bonds broken and formed (isolated molecules, 298.15 K, bond dissociation enthalpies in kJ/mol, from a machine-learned potential, ±2 kJ/mol)

CC(C)(C)c1cscc1S + F -> Fc1cscc1S + CC(C)C: ΔH 63.1 kJ/mol
  broken: C-C in CC(C)(C)c1cscc1S 424.7, F-H in F 570.3
  formed: C-F in Fc1cscc1S 527.0, C-H in CC(C)C 404.9

N#Cc1ccc(C(CO)=NO)cc1 + C -> Cc1ccc(C(CO)=NO)cc1 + C#N: ΔH 34.9 kJ/mol
  broken: C-C in N#Cc1ccc(C(CO)=NO)cc1 558.8, C-H in C 438.0
  formed: C-C in Cc1ccc(C(CO)=NO)cc1 433.6, C-H in C#N 528.3

CC(C)CC(C=O)Oc1ccccc1 + [H][H] -> O=CCOc1ccccc1 + CC(C)C: ΔH -22.8 kJ/mol
  broken: C-C in CC(C)CC(C=O)Oc1ccccc1 321.5, H-H in [H][H] 435.4
  formed: C-H in O=CCOc1ccccc1 353.9, C-H in CC(C)C 425.8

O=C(c1cccs1)C1CC1 + ClCl -> Cl + O=C(c1cccs1)C1(Cl)CC1: ΔH -102.3 kJ/mol
  broken: H-C in O=C(c1cccs1)C1CC1 441.1, Cl-Cl in ClCl 242.0
  formed: H-Cl in Cl 431.1, C-Cl in O=C(c1cccs1)C1(Cl)CC1 354.3

NC#CCSC1CCC1[N+](=O)[O-] + ClCl -> Cl + NC#CCSC1CC(Cl)C1[N+](=O)[O-]: ΔH -112.8 kJ/mol
  broken: H-C in NC#CCSC1CCC1[N+](=O)[O-] 424.4, Cl-Cl in ClCl 242.0
  formed: H-Cl in Cl 431.1, C-Cl in NC#CCSC1CC(Cl)C1[N+](=O)[O-] 348.1

CSC(C=O)C1C(C=O)N1C=O + OO -> CSC(C=O)C1C(C=O)N1C(=O)O + O: ΔH -338.3 kJ/mol
  broken: C-H in CSC(C=O)C1C(C=O)N1C=O 398.0, O-O in OO 209.5
  formed: C-O in CSC(C=O)C1C(C=O)N1C(=O)O 449.4, H-O in O 496.4